# Calculated heats of reaction (gas phase, 298.15 K, machine-learned potential, ±3 kJ/mol)

| reaction | heat of reaction (kJ/mol) | ΔG (kJ/mol) | log10 K |
| --- | --- | --- | --- |
| C=C(C1CC1)S(C)(=O)=O + [H][H] (hydrogen) -> C=C(CCC)S(C)(=O)=O | -149 | -117 | 20.5 |
| C=C(C1CC1)S(C)(=O)=O + C=CC=C (1,3-butadiene) -> CS(=O)(=O)C1(C2CC2)CC=CCC1 | -169 | -103 | 18.0 |
| C=C(C1CC1)S(C)(=O)=O + [H][H] (hydrogen) -> C=C(C(C)C)S(C)(=O)=O | -152 | -119 | 20.8 |
| C=C(C1CC1)S(C)(=O)=O + Cl (hydrogen chloride) -> CC(Cl)(C1CC1)S(C)(=O)=O | -67 | -20 | 3.4 |
| C#CCC=CC=O + Cl (hydrogen chloride) -> C#CCCC(Cl)C=O | -47 | -3 | 0.5 |
| C#CCC=CC=O + [H][H] (hydrogen) -> C=CCC=CC=O | -170 | -133 | 23.4 |
| C#CCC=CC=O + C#N (hydrogen cyanide) -> C#CCC=CC(O)C#N | -37 | 9 | -1.5 |
| C#CCC=CC=O + BrBr (bromine) -> C#CCC(Br)C(Br)C=O | -96 | -48 | 8.5 |
| CC(=O)Nc1ccc2ccc(CN)cc2n1 + O (water) -> CC(=O)O (acetic acid) + NCc1ccc2ccc(N)nc2c1 | 5 | -1 | 0.2 |
| CC(=O)Nc1ccc2ccc(CN)cc2n1 + ClCl (chlorine) -> CC(=O)Nc1ccc2ccc(C(N)Cl)cc2n1 + Cl (hydrogen chloride) | -142 | -137 | 24.1 |
| CC(=O)Nc1ccc2ccc(CN)cc2n1 + ClCl (chlorine) -> CC(=O)Nc1cc(Cl)c2ccc(CN)cc2n1 + Cl (hydrogen chloride) | -122 | -120 | 21.0 |
| CC(=O)Nc1ccc2ccc(CN)cc2n1 + C (methane) -> CC(=O)Nc1ccc2ccc(C)cc2n1 + CN (methylamine) | 17 | 7 | -1.3 |
| CC(C)N1CCC(C(=O)O)SC1 + C (methane) -> CC (ethane) + CCN1CCC(C(=O)O)SC1 | 9 | 1 | -0.2 |
| CC(C)N1CCC(C(=O)O)SC1 + CN (methylamine) -> CNC(=O)C1CCN(C(C)C)CS1 + O (water) | -50 | -49 | 8.6 |
| CC(C)N1CCC(C(=O)O)SC1 + OO (hydrogen peroxide) -> CC(C)N1CCC(C(=O)O)S(=O)C1 + O (water) | -231 | -226 | 39.6 |
| CC(C)N1CCC(C(=O)O)SC1 -> CC(C)N1CCCSC1 + O=C=O (carbon dioxide) | -35 | -83 | 14.6 |